**Tautomeric equilibria (computed, isolated molecules, 298.15 K, ±0.018 to 0.04 eV)**

tautomer A: tautomer B; ΔH (A to B) (eV); ΔG (A to B) (eV); B at equilibrium (%)
O=C(NCC1CC1)c1cccc(C2CC2)c1: OC(=NCC1CC1)c1cccc(C2CC2)c1; 0.640; 0.634; <1
CNC1(C(F)(F)F)CC(N)(NC(C)=O)C([N+](=O)[O-])N1CN: CNC1(C(F)(F)F)CC(N)(NC(C)=O)C(=[N+]([O-])O)N1CN; 0.516; 0.508; <1
CNC1(C(F)(F)F)CC(N)(NC(C)=O)C([N+](=O)[O-])N1CN: CNC1(C(F)(F)F)CC(N)(N=C(C)O)C([N+](=O)[O-])N1CN; 0.484; 0.503; <1
CNC1(C(F)(F)F)CC(N)(NC(C)=O)C([N+](=O)[O-])N1CN: C=C(O)NC1(N)CC(NC)(C(F)(F)F)N(CN)C1[N+](=O)[O-]; 1.346; 1.367; <1
CNC1(C(F)(F)F)CC(N)(NC(C)=O)C([N+](=O)[O-])N1CN: C=C(O)NC1(N)CC(NC)(C(F)(F)F)N(CN)C1=[N+]([O-])O; 1.621; 1.669; <1
C#CNNC1(O)c2nc(Nc3nnc(Cl)s3)sc2C1(F)C(O)Cl: C#CNNC1(O)c2[nH]c(=Nc3nnc(Cl)s3)sc2C1(F)C(O)Cl; 0.000; 0.012; 39
C#CNNC1(O)c2nc(Nc3nnc(Cl)s3)sc2C1(F)C(O)Cl: C#CNNC1(O)c2nc(N=c3[nH]nc(Cl)s3)sc2C1(F)C(O)Cl; 0.044; 0.049; 13
CCC1C(=O)NC1CO: CCC1=C(O)NC1CO; 1.312; 1.293; <1
CCC1C(=O)NC1CO: CCC1C(O)=NC1CO; 0.635; 0.637; <1